Conformers of Cc1c(C(C)C)cccc1C(F)(F)F (calculated, gas phase, atoms numbered as in the SMILES, hydrogens last, machine-learned potential, ±0.1 kcal/mol):

conformer	shape	relative energy (kcal/mol)
1	C2-C3-C4-C5 -146°; C9-C10-C11-F12 -2°	0.00
2	C2-C3-C4-C5 -55°; C9-C10-C11-F12 -6°	2.38